**Reaction energies (calculated, isolated molecules, 298.15 K, ±0.04 eV)**

reaction: ΔH (eV) | Gibbs energy of reaction (eV)
- NS(=O)(=O)CCn1ccnc1Cl + nitric acid (O[N+](=O)[O-]) = NS(=O)(=O)CCn1cc([N+](=O)[O-])nc1Cl + water (O): -1.145 | -1.093
- NS(=O)(=O)CCn1ccnc1Cl + chlorine (ClCl) = NS(=O)(=O)C(Cl)Cn1ccnc1Cl + hydrogen chloride (Cl): -1.027 | -0.995
- NS(=O)(=O)CCn1ccnc1Cl + methane (C) = CCn1ccnc1Cl + CS(N)(=O)=O: 0.141 | -0.010
- NS(=O)(=O)CCn1ccnc1Cl + nitric acid (O[N+](=O)[O-]) = NS(=O)(=O)CCn1c([N+](=O)[O-])cnc1Cl + water (O): -1.097 | -1.005
- NS(=O)(=O)CCn1ccnc1Cl + chlorine (ClCl) = NS(=O)(=O)CC(Cl)n1ccnc1Cl + hydrogen chloride (Cl): -1.081 | -1.073
- NS(=O)(=O)CCn1ccnc1Cl + chlorine (ClCl) = NS(=O)(=O)CCn1c(Cl)cnc1Cl + hydrogen chloride (Cl): -1.066 | -1.053
- NS(=O)(=O)CCn1ccnc1Cl + chlorine (ClCl) = NS(=O)(=O)CCn1cc(Cl)nc1Cl + hydrogen chloride (Cl): -1.169 | -1.150
- NS(=O)(=O)CCn1ccnc1Cl + methane (C) = CCS(N)(=O)=O + Cn1ccnc1Cl: 0.197 | 0.023
- NS(=O)(=O)COC1(S(=O)(=O)CC=Nc2nnno2)CC1 + hydrogen ([H][H]) = CC(C)(OCS(N)(=O)=O)S(=O)(=O)CC=Nc1nnno1: -1.681 | -1.334
- NS(=O)(=O)COC1(S(=O)(=O)CC=Nc2nnno2)CC1 + hydrogen ([H][H]) = CCC(OCS(N)(=O)=O)S(=O)(=O)CC=Nc1nnno1: -1.400 | -1.078
- NS(=O)(=O)COC1(S(=O)(=O)CC=Nc2nnno2)CC1 + methane (C) = CC=Nc1nnno1 + CS(=O)(=O)C1(OCS(N)(=O)=O)CC1: 0.119 | -0.090
- NS(=O)(=O)COC1(S(=O)(=O)CC=Nc2nnno2)CC1 + hydrogen ([H][H]) = NS(=O)(=O)COC1(S(=O)(=O)CCNc2nnno2)CC1: -1.197 | -0.844
- NS(=O)(=O)COC1(S(=O)(=O)CC=Nc2nnno2)CC1 + chlorine (ClCl) = NS(=O)(=O)C(Cl)OC1(S(=O)(=O)CC=Nc2nnno2)CC1 + hydrogen chloride (Cl): -1.110 | -1.087
- NS(=O)(=O)COC1(S(=O)(=O)CC=Nc2nnno2)CC1 + chlorine (ClCl) = NS(=O)(=O)COC1(S(=O)(=O)CC=Nc2nnno2)CC1Cl + hydrogen chloride (Cl): -1.055 | -1.053
- NS(=O)(=O)COc1ccon1 + nitric acid (O[N+](=O)[O-]) = NS(=O)(=O)COc1nocc1[N+](=O)[O-] + water (O): -0.934 | -0.864
- NS(=O)(=O)COc1ccon1 + chlorine (ClCl) = NS(=O)(=O)COc1cc(Cl)on1 + hydrogen chloride (Cl): -1.119 | -1.093
- NS(=O)(=O)COc1ccon1 + nitric acid (O[N+](=O)[O-]) = NS(=O)(=O)COc1cc([N+](=O)[O-])on1 + water (O): -0.828 | -0.792
- NS(=O)(=O)COc1ccon1 + chlorine (ClCl) = NS(=O)(=O)COc1nocc1Cl + hydrogen chloride (Cl): -0.955 | -0.960
- NS(=O)(=O)COc1ccon1 + chlorine (ClCl) = NS(=O)(=O)C(Cl)Oc1ccon1 + hydrogen chloride (Cl): -1.128 | -1.089
- NS(=O)(=O)CS(=O)(=O)c1ccncc1C(=O)O + chlorine (ClCl) = NS(=O)(=O)CS(=O)(=O)c1cc(Cl)ncc1C(=O)O + hydrogen chloride (Cl): -1.316 | -1.273
- NS(=O)(=O)CS(=O)(=O)c1ccncc1C(=O)O + methane (C) = Cc1cnccc1S(=O)(=O)CS(N)(=O)=O + formic acid (O=CO): 0.193 | 0.098
- NS(=O)(=O)CS(=O)(=O)c1ccncc1C(=O)O + chlorine (ClCl) = NS(=O)(=O)C(Cl)S(=O)(=O)c1ccncc1C(=O)O + hydrogen chloride (Cl): -0.854 | -0.805
- NS(=O)(=O)CS(=O)(=O)c1ccncc1C(=O)O + methanol (CO) = COC(=O)c1cnccc1S(=O)(=O)CS(N)(=O)=O + water (O): -0.306 | -0.236
- NS(=O)(=O)CS(=O)(=O)c1ccncc1C(=O)O + chlorine (ClCl) = NS(=O)(=O)CS(=O)(=O)c1c(Cl)cncc1C(=O)O + hydrogen chloride (Cl): -0.981 | -0.936
- NS(=O)(=O)CS(=O)(=O)c1ccncc1C(=O)O + nitric acid (O[N+](=O)[O-]) = NS(=O)(=O)CS(=O)(=O)c1cc([N+](=O)[O-])ncc1C(=O)O + water (O): -1.024 | -0.961
- NS(=O)(=O)CS(=O)(=O)c1ccncc1C(=O)O + methylamine (CN) = CNC(=O)c1cnccc1S(=O)(=O)CS(N)(=O)=O + water (O): -0.336 | -0.312
- NS(=O)(=O)CS(=O)(=O)c1ccncc1C(=O)O + nitric acid (O[N+](=O)[O-]) = NS(=O)(=O)CS(=O)(=O)c1c(C(=O)O)cncc1[N+](=O)[O-] + water (O): -0.780 | -0.687
- NS(=O)(=O)CSC1CCC1 + hydrogen ([H][H]) = CCC(C)SCS(N)(=O)=O: -1.522 | -1.198
- NS(=O)(=O)CSC1CCC1 + hydrogen peroxide (OO) = NS(=O)(=O)CS(=O)C1CCC1 + water (O): -2.241 | -2.157
- NS(=O)(=O)CSC1CCC1 + chlorine (ClCl) = NS(=O)(=O)CSC1(Cl)CCC1 + hydrogen chloride (Cl): -1.284 | -1.245
- NS(=O)(=O)CSC1CCC1 + chlorine (ClCl) = NS(=O)(=O)C(Cl)SC1CCC1 + hydrogen chloride (Cl): -1.041 | -1.013
- NS(=O)(=O)CSC1CCC1 + hydrogen ([H][H]) = CCCCSCS(N)(=O)=O: -1.426 | -1.113
- NS(=O)(=O)Cc1c(O)ncnc1CC(=O)O + chlorine (ClCl) = NS(=O)(=O)C(Cl)c1c(O)ncnc1CC(=O)O + hydrogen chloride (Cl): -1.035 | -0.956
- NS(=O)(=O)Cc1c(O)ncnc1CC(=O)O + nitric acid (O[N+](=O)[O-]) = NS(=O)(=O)Cc1c(O)nc([N+](=O)[O-])nc1CC(=O)O + water (O): -1.061 | -0.992
- NS(=O)(=O)Cc1c(O)ncnc1CC(=O)O + methane (C) = CS(N)(=O)=O + Cc1c(O)ncnc1CC(=O)O: 0.118 | -0.005
- NS(=O)(=O)Cc1c(O)ncnc1CC(=O)O + chlorine (ClCl) = NS(=O)(=O)Cc1c(O)nc(Cl)nc1CC(=O)O + hydrogen chloride (Cl): -1.325 | -1.250
- NS(=O)(=O)Cc1c(O)ncnc1CC(=O)O + methane (C) = CCc1ncnc(O)c1CS(N)(=O)=O + formic acid (O=CO): 0.401 | 0.298
- NS(=O)(=O)Cc1c(O)ncnc1CC(=O)O = Cc1ncnc(O)c1CS(N)(=O)=O + carbon dioxide (O=C=O): -0.328 | -0.820
- NS(=O)(=O)Cc1c(O)ncnc1CC(=O)O + methanol (CO) = COC(=O)Cc1ncnc(O)c1CS(N)(=O)=O + water (O): -0.231 | -0.163
- NS(=O)(=O)Cc1c(O)ncnc1CC(=O)O + chlorine (ClCl) = NS(=O)(=O)Cc1c(O)ncnc1C(Cl)C(=O)O + hydrogen chloride (Cl): -0.997 | -0.936
- NS(=O)(=O)c1[nH]nnc1C(=O)O + methylamine (CN) = CNC(=O)c1nn[nH]c1S(N)(=O)=O + water (O): -0.464 | -0.458
- NS(=O)(=O)c1[nH]nnc1C(=O)O + methanol (CO) = COC(=O)c1nn[nH]c1S(N)(=O)=O + water (O): -0.202 | -0.153
- NS(=O)(=O)c1[nH]nnc1C(=O)O + methane (C) = Cc1nn[nH]c1S(N)(=O)=O + formic acid (O=CO): 0.335 | 0.173
- NS(=O)(=O)c1[nH]nnc1C(=O)O = NS(=O)(=O)c1cnn[nH]1 + carbon dioxide (O=C=O): -0.131 | -0.636
- NS(=O)(=O)c1c(O)cccc1OC(F)(F)F + nitric acid (O[N+](=O)[O-]) = NS(=O)(=O)c1c(OC(F)(F)F)ccc([N+](=O)[O-])c1O + water (O): -0.940 | -0.879
- NS(=O)(=O)c1c(O)cccc1OC(F)(F)F + chlorine (ClCl) = NS(=O)(=O)c1c(OC(F)(F)F)ccc(Cl)c1O + hydrogen chloride (Cl): -1.130 | -1.106
- NS(=O)(=O)c1c(O)cccc1OC(F)(F)F + chlorine (ClCl) = NS(=O)(=O)c1c(O)ccc(Cl)c1OC(F)(F)F + hydrogen chloride (Cl): -1.028 | -0.992
- NS(=O)(=O)c1c(O)cccc1OC(F)(F)F + nitric acid (O[N+](=O)[O-]) = NS(=O)(=O)c1c(O)ccc([N+](=O)[O-])c1OC(F)(F)F + water (O): -0.854 | -0.790